**Calculated conformers (gas phase, atoms numbered as in the SMILES, hydrogens last, from a machine-learned potential, ±0.004 eV)**

COC[C@H](N)CBr:

{"conformer": "1", "shape": "C1-O2-C3-C4 -179°; O2-C3-C4-N5 62°; C3-C4-N5-H14 -177°; C3-C4-C6-Br7 -66°", "energy_above_the_lowest_ev": 0.000}
{"conformer": "2", "shape": "C1-O2-C3-C4 -176°; O2-C3-C4-N5 65°; C3-C4-N5-H14 -59°; C3-C4-C6-Br7 -175°", "energy_above_the_lowest_ev": 0.007}
{"conformer": "3", "shape": "C1-O2-C3-C4 -178°; O2-C3-C4-N5 -179°; C3-C4-N5-H14 168°; C3-C4-C6-Br7 65°", "energy_above_the_lowest_ev": 0.012}
{"conformer": "4", "shape": "C1-O2-C3-C4 177°; O2-C3-C4-N5 -62°; C3-C4-N5-H14 58°; C3-C4-C6-Br7 -175°", "energy_above_the_lowest_ev": 0.013}
{"conformer": "5", "shape": "C1-O2-C3-C4 178°; O2-C3-C4-N5 -60°; C3-C4-N5-H14 50°; C3-C4-C6-Br7 64°", "energy_above_the_lowest_ev": 0.023}

C[C@H]1C[C@H](N)C[C@H]([Si](C)(C)C)O1:

{"conformer": "1", "shape": "C3-C4-N5-H20 -179°; C6-C7-Si8-C9 60°; C1 on C2 axial; N5 on C4 equatorial; Si8 on C7 equatorial", "energy_above_the_lowest_ev": 0.000}
{"conformer": "2", "shape": "C3-C4-N5-H20 -58°; C6-C7-Si8-C9 -60°; C1 on C2 axial; N5 on C4 equatorial; Si8 on C7 equatorial", "energy_above_the_lowest_ev": 0.008}
{"conformer": "3", "shape": "C3-C4-N5-H20 54°; C6-C7-Si8-C9 173°", "energy_above_the_lowest_ev": 0.176}
{"conformer": "4", "shape": "C3-C4-N5-H20 177°; C6-C7-Si8-C9 53°", "energy_above_the_lowest_ev": 0.183}
{"conformer": "5", "shape": "C3-C4-N5-H20 -58°; C6-C7-Si8-C9 53°", "energy_above_the_lowest_ev": 0.202}

C[C@H]1C[C@@H](N)C[C@H]([Si](C)(C)C)O1:

{"conformer": "1", "shape": "C3-C4-N5-H20 -57°; C6-C7-Si8-C9 78°; C1 on C2 equatorial; N5 on C4 equatorial; Si8 on C7 axial", "energy_above_the_lowest_ev": 0.000}
{"conformer": "2", "shape": "C3-C4-N5-H20 -173°; C6-C7-Si8-C9 61°; C1 on C2 axial; N5 on C4 axial; Si8 on C7 equatorial", "energy_above_the_lowest_ev": 0.023}
{"conformer": "3", "shape": "C3-C4-N5-H20 71°; C6-C7-Si8-C9 -180°; C1 on C2 axial; N5 on C4 axial; Si8 on C7 equatorial", "energy_above_the_lowest_ev": 0.086}
{"conformer": "4", "shape": "C3-C4-N5-H20 175°; C6-C7-Si8-C9 -65°", "energy_above_the_lowest_ev": 0.104}
{"conformer": "5", "shape": "C3-C4-N5-H20 66°; C6-C7-Si8-C9 55°", "energy_above_the_lowest_ev": 0.118}